Enthalpies of isomers, computed (isolated molecules, 298.15 K):

**C7H9NO3 (±0.5 kcal/mol)**

| isomer | ΔH relative to the lowest isomer listed (kcal/mol) |
| --- | --- |
| CC(=O)N[C@@H]1C=C1CC(=O)O | 0.0 |
| O=C[C@@H]1C=CCC[C@H]1[N+](=O)[O-] | 47.0 |
| CC(=O)N[C@@H]1C=C1OC(C)=O | 16.7 |
| CC(=O)NC1=C[C@@H]1CC(=O)O | 2.2 |

**C13H22N2O2S (±0.3 kcal/mol)**

| isomer | ΔH relative to the lowest isomer listed (kcal/mol) |
| --- | --- |
| CC(C)(C)N[C@@H]1CC[C@@H]2OCS[C@]2(O)[C@@H](C#N)C1 | 2.2 |
| CC(C)(C)N[C@@H]1CC[C@H]2OCS[C@@]2(O)[C@H](C#N)C1 | 2.4 |
| CC(C)(C)N[C@@H]1CC[C@@H]2OCS[C@]2(O)[C@H](C#N)C1 | 1.6 |
| CC(C)(C)N[C@@H]1CC[C@H]2OCS[C@@]2(O)[C@@H](C#N)C1 | 0.0 |

**C6H10O (±0.17 kcal/mol)**

| isomer | ΔH relative to the lowest isomer listed (kcal/mol) |
| --- | --- |
| C=CC/C=C(\C)O | 2.0 |
| C=CC/C=C(/C)O | 0.0 |

**C6H10ClFOS (±0.2 kcal/mol)**

| isomer | ΔH relative to the lowest isomer listed (kcal/mol) |
| --- | --- |
| CO[C@@]1(F)CCS[C@H](Cl)C1 | 0.0 |
| CO[C@@]1(F)CCS[C@@H](Cl)C1 | 0.1 |

**C7H13NO3 (±0.2 kcal/mol)**

| isomer | ΔH relative to the lowest isomer listed (kcal/mol) |
| --- | --- |
| C/N=C(/COC)CC(=O)OC | 0.5 |
| C/N=C(\COC)CC(=O)OC | 0.0 |

**C11H11NO (±0.2 kcal/mol)**

| isomer | ΔH relative to the lowest isomer listed (kcal/mol) |
| --- | --- |
| N#CC/C(=C/c1ccco1)C1CC1 | 0.5 |
| N#CC/C(=C\c1ccco1)C1CC1 | 0.0 |

**C3H4BrF (±0.2 kcal/mol)**

| isomer | ΔH relative to the lowest isomer listed (kcal/mol) |
| --- | --- |
| F[C@@H]1C[C@H]1Br | 10.8 |
| F/C=C\CBr | 0.0 |

**C12H22FNO2 (±0.3 kcal/mol)**

| isomer | ΔH relative to the lowest isomer listed (kcal/mol) |
| --- | --- |
| CC(C)(C)[C@@H]1CCCC[C@](F)([N+](=O)[O-])CC1 | 2.3 |
| CC(C)(C)[C@@H]1CCCC[C@@](F)([N+](=O)[O-])CC1 | 0.0 |